# Computed bond dissociation enthalpies of C#CN1CC(N)CC1=O (isolated molecules, 298.15 K, from a machine-learned potential, ±0.5 kcal/mol)

bond: radicals formed | bond dissociation enthalpy (kcal/mol)
C-N: [C]#C + NC1C[N]C(=O)C1 | 123.2
C-N: C#CN1C[CH]CC1=O + amino radical, [NH2] | 84.8
C-H: [C]#CN1CC(N)CC1=O + hydrogen atom, [H] | 122.2
C-H: C#CN1[CH]C(N)CC1=O + hydrogen atom, [H] | 94.7
C-H: C#CN1C[C](N)CC1=O + hydrogen atom, [H] | 91.2
N-H: C#CN1CC([NH])CC1=O + hydrogen atom, [H] | 100.9
C-H: C#CN1CC(N)[CH]C1=O + hydrogen atom, [H] | 95.4